Calculated forces (±9 meV/Å), one bond to hydrogen stretched or pressed. Atoms in the order of the SMILES, hydrogens last

molecule	bond	relaxed length (Å)	length (Å)	force on H, away from its neighbour (meV/Å)	energy above the relaxed shape (meV)
C=CCC[C@H](CN)NC(C)=O	C3–H15	1.093	1.006	3642	146
OCC/C=C\C=N\c1ccncc1	O1–H14	0.961	1.250	-5688	1140
NC(=O)NC1CCC1	C5–H12	1.091	0.960	6301	362